## Conformers, calculated (isolated molecules, atoms numbered as in the SMILES, hydrogens last, machine-learned potential, ±0.1 kcal/mol)

### [N-]=[N+]=NC(=O)C/C=C/Cc1ccccc1

conformer: shape | ΔE (kcal/mol)
- 1: N2-N3-C4-O5 0°; N3-C4-C6-C7 179°; C4-C6-C7-C8 -120°; C7-C8-C9-C10 -116°; C8-C9-C10-C11 -123° | 0.00
- 2: N2-N3-C4-O5 -2°; N3-C4-C6-C7 -63°; C4-C6-C7-C8 -113°; C7-C8-C9-C10 -1°; C8-C9-C10-C11 89° | 0.24
- 3: N2-N3-C4-O5 0°; N3-C4-C6-C7 173°; C4-C6-C7-C8 -123°; C7-C8-C9-C10 1°; C8-C9-C10-C11 -83° | 0.25
- 4: N2-N3-C4-O5 0°; N3-C4-C6-C7 171°; C4-C6-C7-C8 -129°; C7-C8-C9-C10 117°; C8-C9-C10-C11 -69° | 0.38

### [N-]=[N+]=NC(=O)C/C=C\Cc1ccccc1

- 1: N2-N3-C4-O5 -2°; N3-C4-C6-C7 -74°; C4-C6-C7-C8 -96°; C7-C8-C9-C10 118°; C8-C9-C10-C11 -87° | 0.00
- 2: N2-N3-C4-O5 -1°; N3-C4-C6-C7 -89°; C4-C6-C7-C8 115°; C7-C8-C9-C10 -123°; C8-C9-C10-C11 73° | 0.36
- 3: N2-N3-C4-O5 1°; N3-C4-C6-C7 -171°; C4-C6-C7-C8 -110°; C7-C8-C9-C10 108°; C8-C9-C10-C11 -44° | 0.41
- 4: N2-N3-C4-O5 1°; N3-C4-C6-C7 83°; C4-C6-C7-C8 -100°; C7-C8-C9-C10 -118°; C8-C9-C10-C11 60° | 0.82